**Tautomers (computed, isolated molecules, 298.15 K, ±0.02 eV)**

{"tautomer_a": "CC(C=CO)S(C)=O", "tautomer_b": "CC(CC=O)S(C)=O", "delta_h_a_to_b_ev": -0.080, "delta_g_a_to_b_ev": -0.136}
{"tautomer_a": "C=CCC1COC(O)=C1P(C)C", "tautomer_b": "C=CCC1COC(=O)C1P(C)C", "delta_h_a_to_b_ev": -0.856, "delta_g_a_to_b_ev": -0.850}